# Calculated bonds broken and formed (isolated molecules, 298.15 K, bond dissociation enthalpies in kJ/mol, ±2 kJ/mol)

CSc1ccccc1S + hydrogen, [H][H] → methylthiobenzene, CSc1ccccc1 + hydrogen sulfide, S; broken C-S in CSc1ccccc1S 368.7, H-H in hydrogen, [H][H] 435.4; formed C-H in methylthiobenzene, CSc1ccccc1 465.2, S-H in hydrogen sulfide, S 380.5; ΔH 804.1 - 845.7 = -41.6 kJ/mol

Cc1ccccc1Br + chloromethane, CCl → Cc1ccc(C)c(Br)c1 + hydrogen chloride, Cl; broken C-H in Cc1ccccc1Br 473.0, C-Cl in chloromethane, CCl 349.7; formed C-C in Cc1ccc(C)c(Br)c1 433.6, H-Cl in hydrogen chloride, Cl 431.1; ΔH 822.7 - 864.7 = -42.0 kJ/mol